Geometry and vibrations (computed, isolated molecules, Å, at the energy minimum)

c1ccc(C[C@@H]2CC[C@@H]2[C@@H]2CO2)cc1, C13H16O:

Vibrational wavenumbers, cm⁻¹: 28, 72, 81, 117, 126, 161, 222, 244, 292, 349, 353, 413, 450, 495, 579, 626, 628, 655, 712, 747, 749, 820, 822, 840, 862, 900, 901, 930, 950, 964, 978, 981, 990, 1005, 1019, 1051, 1053, 1064, 1097, 1108, 1142, 1154, 1166, 1171, 1176, 1192, 1202, 1228, 1231, 1257, 1262, 1274, 1282, 1296, 1330, 1337, 1361, 1378, 1399, 1440, 1482, 1487, 1492, 1506, 1531, 1534, 1631, 1653, 3023, 3046, 3058, 3066, 3071, 3088, 3108, 3113, 3131, 3134, 3164, 3179, 3188, 3197, 3203, 3205
Zero-point energy: 163.0 kcal/mol
Entropy at 298.15 K (vibrations below 60 cm^-1 counted as 60): 458.5 J/(mol K)
Rotational constants (GHz): 1.216, 0.495, 0.393

30
c1ccc(C[C@@H]2CC[C@@H]2[C@@H]2CO2)cc1
H 0.11 0.12 -3.90
H -1.59 0.67 1.30
C 3.22 0.78 0.36
H 4.06 2.49 1.35
H -1.87 -2.07 -1.27
H -3.39 -1.19 -1.54
H 4.06 0.65 -0.31
H 0.19 1.06 -1.58
H 0.08 -1.70 0.36
C -1.44 -0.20 0.67
C -2.63 -1.18 0.59
C 1.06 1.08 2.07
C 2.14 1.96 2.15
C 3.23 1.81 1.29
H -0.28 -1.34 2.04
H -2.52 -2.12 1.13
C 1.05 0.05 1.13
H 2.13 2.75 2.88
C -2.48 -1.23 -0.94
H -3.57 -0.71 0.89
C -0.13 -0.89 1.06
C -0.46 0.21 -1.77
H 0.23 1.20 2.75
C 2.14 -0.10 0.28
C -0.49 -0.34 -3.13
H 2.14 -0.88 -0.46
H -1.36 -0.88 -3.45
H -2.27 0.94 -0.99
C -1.64 0.06 -0.86
O 0.27 -0.99 -2.10

c1ccc(C[C@@H]2CC[C@@H]2[C@H]2CO2)cc1, C13H16O:

Vibrational wavenumbers, cm⁻¹: 25, 46, 57, 83, 114, 158, 221, 250, 284, 348, 359, 401, 411, 496, 534, 600, 629, 684, 712, 748, 792, 807, 832, 857, 859, 880, 901, 924, 939, 952, 975, 985, 1002, 1003, 1019, 1035, 1050, 1070, 1098, 1113, 1139, 1154, 1165, 1172, 1180, 1198, 1221, 1227, 1235, 1254, 1263, 1270, 1276, 1291, 1322, 1334, 1338, 1360, 1393, 1468, 1485, 1487, 1490, 1506, 1532, 1534, 1632, 1653, 3040, 3046, 3057, 3064, 3078, 3088, 3109, 3113, 3116, 3130, 3165, 3168, 3184, 3193, 3204, 3206
Zero-point energy: 162.7 kcal/mol
Entropy at 298.15 K (vibrations below 60 cm^-1 counted as 60): 468.5 J/(mol K)
Rotational constants (GHz): 1.654, 0.333, 0.316

30
c1ccc(C[C@@H]2CC[C@@H]2[C@H]2CO2)cc1
C 0.46 -0.52 -1.61
H -3.85 -2.60 -1.03
C 2.41 2.79 0.95
C -2.49 -0.88 -1.10
C -0.43 0.26 0.75
C 1.61 0.46 2.21
O -3.38 -0.81 0.01
H 0.58 -1.57 0.28
C -0.36 -1.71 -2.17
H -2.38 0.06 -1.63
C 3.19 2.26 1.96
H -0.87 -1.57 -3.12
C -0.09 -0.87 -0.21
H -4.60 -1.07 -1.71
H 0.23 -2.62 -2.22
C 0.81 0.98 1.19
H -1.49 -2.62 -0.43
H 2.71 3.71 0.45
C 2.79 1.09 2.60
C 1.23 2.16 0.57
H -0.95 -0.15 1.62
H 3.39 0.67 3.39
H 0.62 2.58 -0.22
H 4.10 2.76 2.26
H -1.11 0.97 0.27
H 1.30 -0.45 2.71
H 1.54 -0.54 -1.75
C -3.80 -1.53 -1.16
C -1.23 -1.67 -0.90
H 0.07 0.43 -1.97

c1ccc(C[C@@H]2CC[C@H]2[C@H]2CO2)cc1, C13H16O:

Vibrational wavenumbers, cm⁻¹: 29, 46, 56, 88, 134, 160, 212, 233, 296, 346, 375, 411, 444, 495, 574, 606, 621, 629, 712, 747, 765, 820, 825, 842, 859, 894, 903, 925, 937, 955, 982, 987, 1004, 1018, 1023, 1050, 1057, 1083, 1099, 1121, 1129, 1148, 1167, 1172, 1177, 1192, 1198, 1229, 1231, 1255, 1266, 1270, 1282, 1292, 1327, 1336, 1359, 1376, 1396, 1442, 1485, 1487, 1492, 1508, 1532, 1532, 1632, 1653, 3024, 3034, 3049, 3056, 3066, 3074, 3109, 3116, 3127, 3131, 3167, 3169, 3185, 3195, 3202, 3207
Zero-point energy: 162.7 kcal/mol
Entropy at 298.15 K (vibrations below 60 cm^-1 counted as 60): 465.3 J/(mol K)
Rotational constants (GHz): 1.098, 0.490, 0.405

30
c1ccc(C[C@@H]2CC[C@H]2[C@H]2CO2)cc1
C 2.15 -1.23 -1.56
C 0.88 -2.03 -1.92
H 1.41 -1.06 0.48
H -2.41 2.80 2.94
H 2.42 -0.53 -2.36
H -2.44 3.28 0.51
H -1.59 -3.20 -1.48
H 0.84 -2.97 -1.37
C -1.12 -1.37 -0.35
H 1.54 1.49 -1.19
H -0.28 -0.17 -1.89
C -1.88 -2.59 -0.63
C 0.48 1.28 2.04
H -2.91 -2.66 -0.32
C -1.62 2.72 0.94
H -0.52 1.52 3.91
C -1.61 2.45 2.31
O -0.93 -2.56 0.43
C 0.04 -0.95 -1.19
C -0.55 1.73 2.85
H -1.62 -0.58 0.20
H 2.54 1.14 0.22
C 0.48 1.54 0.66
C -0.58 2.27 0.13
H 3.03 -1.78 -1.26
H 1.30 0.72 2.46
C 1.34 -0.51 -0.46
H -0.60 2.49 -0.93
H 0.66 -2.20 -2.97
C 1.55 0.98 -0.22